Calculated conformers of CS[C@@H]1CC[C@H]([N+](=O)[O-])C1=O (gas phase, atoms numbered as in the SMILES, hydrogens last, ±0.4 kJ/mol)

conformer	shape	relative energy (kJ/mol)
1	C1-S2-C3-C4 176°; C5-C6-N7-O8 135°	0.0
2	C1-S2-C3-C4 71°; C5-C6-N7-O8 118°	5.8
3	C1-S2-C3-C4 -168°; C5-C6-N7-O8 144°	8.7
4	C1-S2-C3-C4 62°; C5-C6-N7-O8 136°	10.8
5	C1-S2-C3-C4 -73°; C5-C6-N7-O8 -50°	12.8